Calculated geometry (gas phase, Å, at the energy minimum)

28
C11H15NO
H -3.766 -1.450 -1.545
C -0.007 0.297 0.478
H 0.377 1.466 2.986
H -2.646 -3.920 -3.331
C 2.190 2.564 3.377
C 1.271 0.139 0.850
C -1.969 -2.032 -2.557
H 0.002 -2.380 -3.330
H -3.701 -2.565 -3.713
H -2.620 -0.127 0.178
H -0.634 1.022 0.978
O 1.942 0.834 1.797
H -2.171 -2.764 -4.568
C 0.071 -1.146 -1.587
H 0.866 2.589 1.688
H 1.910 -0.610 0.406
N 3.255 3.197 2.609
H 1.644 3.335 3.920
C 1.228 1.882 2.440
H 3.771 2.486 2.107
H 3.911 3.657 3.225
C -2.686 -1.376 -1.561
H 1.146 -1.035 -1.640
H 2.544 1.828 4.108
C -0.647 -0.502 -0.573
C -0.579 -1.900 -2.553
C -2.661 -2.864 -3.600
C -2.038 -0.625 -0.587
SMILES: Cc1ccc(/C=C/OCCN)cc1